# Enthalpies of homolysis (calculated, gas phase, 298.15 K, ±0.4 kcal/mol)

## CCC(=O)OCCO

{"bond": "C-C", "radicals_formed": "methyl radical, [CH3] + [CH2]C(=O)OCCO", "enthalpy_of_homolysis_kcal_per_mol": 86.7}
{"bond": "C-C", "radicals_formed": "[CH2]OC(=O)CC + [CH2]O", "enthalpy_of_homolysis_kcal_per_mol": 87.2}
{"bond": "C-O", "radicals_formed": "CCC([O])=O + [CH2]CO", "enthalpy_of_homolysis_kcal_per_mol": 90.4}
{"bond": "C-H", "radicals_formed": "CCC(=O)OC[CH]O + hydrogen atom, [H]", "enthalpy_of_homolysis_kcal_per_mol": 91.3}
{"bond": "C-H", "radicals_formed": "C[CH]C(=O)OCCO + hydrogen atom, [H]", "enthalpy_of_homolysis_kcal_per_mol": 93.4}
{"bond": "C-C", "radicals_formed": "ethyl radical, [CH2]C + O=[C]OCCO", "enthalpy_of_homolysis_kcal_per_mol": 93.8}
{"bond": "C-O", "radicals_formed": "[CH2]COC(=O)CC + hydroxyl radical, [OH]", "enthalpy_of_homolysis_kcal_per_mol": 95.9}
{"bond": "C-H", "radicals_formed": "CCC(=O)O[CH]CO + hydrogen atom, [H]", "enthalpy_of_homolysis_kcal_per_mol": 99.2}
{"bond": "C-O", "radicals_formed": "CC[C]=O + [O]CCO", "enthalpy_of_homolysis_kcal_per_mol": 100.0}
{"bond": "C-H", "radicals_formed": "[CH2]CC(=O)OCCO + hydrogen atom, [H]", "enthalpy_of_homolysis_kcal_per_mol": 103.1}
{"bond": "O-H", "radicals_formed": "CCC(=O)OCC[O] + hydrogen atom, [H]", "enthalpy_of_homolysis_kcal_per_mol": 106.8}

## CCC(=O)OCCl

{"bond": "C-Cl", "radicals_formed": "[CH2]OC(=O)CC + chlorine atom, [Cl]", "enthalpy_of_homolysis_kcal_per_mol": 81.7}
{"bond": "C-O", "radicals_formed": "CCC([O])=O + [CH2]Cl", "enthalpy_of_homolysis_kcal_per_mol": 85.5}
{"bond": "C-C", "radicals_formed": "methyl radical, [CH3] + [CH2]C(=O)OCCl", "enthalpy_of_homolysis_kcal_per_mol": 85.9}
{"bond": "C-C", "radicals_formed": "ethyl radical, [CH2]C + O=[C]OCCl", "enthalpy_of_homolysis_kcal_per_mol": 93.8}
{"bond": "C-H", "radicals_formed": "C[CH]C(=O)OCCl + hydrogen atom, [H]", "enthalpy_of_homolysis_kcal_per_mol": 94.2}
{"bond": "C-O", "radicals_formed": "CC[C]=O + [O]CCl", "enthalpy_of_homolysis_kcal_per_mol": 95.8}
{"bond": "C-H", "radicals_formed": "CCC(=O)O[CH]Cl + hydrogen atom, [H]", "enthalpy_of_homolysis_kcal_per_mol": 97.7}
{"bond": "C-H", "radicals_formed": "[CH2]CC(=O)OCCl + hydrogen atom, [H]", "enthalpy_of_homolysis_kcal_per_mol": 101.1}

## CCC(=O)OCF

{"bond": "C-C", "radicals_formed": "methyl radical, [CH3] + [CH2]C(=O)OCF", "enthalpy_of_homolysis_kcal_per_mol": 86.7}
{"bond": "C-H", "radicals_formed": "C[CH]C(=O)OCF + hydrogen atom, [H]", "enthalpy_of_homolysis_kcal_per_mol": 93.5}
{"bond": "C-C", "radicals_formed": "ethyl radical, [CH2]C + O=[C]OCF", "enthalpy_of_homolysis_kcal_per_mol": 94.0}
{"bond": "C-O", "radicals_formed": "CCC([O])=O + [CH2]F", "enthalpy_of_homolysis_kcal_per_mol": 94.1}
{"bond": "C-O", "radicals_formed": "CC[C]=O + [O]CF", "enthalpy_of_homolysis_kcal_per_mol": 94.8}
{"bond": "C-H", "radicals_formed": "CCC(=O)O[CH]F + hydrogen atom, [H]", "enthalpy_of_homolysis_kcal_per_mol": 101.6}
{"bond": "C-H", "radicals_formed": "[CH2]CC(=O)OCF + hydrogen atom, [H]", "enthalpy_of_homolysis_kcal_per_mol": 102.0}
{"bond": "C-F", "radicals_formed": "[CH2]OC(=O)CC + fluorine atom, [F]", "enthalpy_of_homolysis_kcal_per_mol": 115.1}

## CCC(=O)OCN

{"bond": "C-C", "radicals_formed": "methyl radical, [CH3] + [CH2]C(=O)OCN", "enthalpy_of_homolysis_kcal_per_mol": 86.6}
{"bond": "C-O", "radicals_formed": "CCC([O])=O + [CH2]N", "enthalpy_of_homolysis_kcal_per_mol": 87.0}
{"bond": "C-N", "radicals_formed": "[CH2]OC(=O)CC + amino radical, [NH2]", "enthalpy_of_homolysis_kcal_per_mol": 90.3}
{"bond": "C-C", "radicals_formed": "ethyl radical, [CH2]C + NCO[C]=O", "enthalpy_of_homolysis_kcal_per_mol": 92.0}
{"bond": "C-H", "radicals_formed": "C[CH]C(=O)OCN + hydrogen atom, [H]", "enthalpy_of_homolysis_kcal_per_mol": 93.6}
{"bond": "C-H", "radicals_formed": "CCC(=O)O[CH]N + hydrogen atom, [H]", "enthalpy_of_homolysis_kcal_per_mol": 96.9}
{"bond": "C-O", "radicals_formed": "CC[C]=O + NC[O]", "enthalpy_of_homolysis_kcal_per_mol": 99.1}
{"bond": "C-H", "radicals_formed": "[CH2]CC(=O)OCN + hydrogen atom, [H]", "enthalpy_of_homolysis_kcal_per_mol": 100.3}
{"bond": "N-H", "radicals_formed": "CCC(=O)OC[NH] + hydrogen atom, [H]", "enthalpy_of_homolysis_kcal_per_mol": 103.4}

## CCC(=O)OCNC(C)=O

{"bond": "C-C", "radicals_formed": "methyl radical, [CH3] + [CH2]C(=O)OCNC(C)=O", "enthalpy_of_homolysis_kcal_per_mol": 86.6}
{"bond": "C-O", "radicals_formed": "CCC([O])=O + [CH2]NC(C)=O", "enthalpy_of_homolysis_kcal_per_mol": 86.6}
{"bond": "C-C", "radicals_formed": "CCC(=O)OCN[C]=O + methyl radical, [CH3]", "enthalpy_of_homolysis_kcal_per_mol": 89.1}
{"bond": "C-H", "radicals_formed": "C[CH]C(=O)OCNC(C)=O + hydrogen atom, [H]", "enthalpy_of_homolysis_kcal_per_mol": 93.4}
{"bond": "C-C", "radicals_formed": "ethyl radical, [CH2]C + CC(=O)NCO[C]=O", "enthalpy_of_homolysis_kcal_per_mol": 94.2}
{"bond": "C-H", "radicals_formed": "[CH2]C(=O)NCOC(=O)CC + hydrogen atom, [H]", "enthalpy_of_homolysis_kcal_per_mol": 98.4}
{"bond": "C-N", "radicals_formed": "CCC(=O)OC[NH] + acetyl radical, C[C]=O", "enthalpy_of_homolysis_kcal_per_mol": 98.4}
{"bond": "C-N", "radicals_formed": "[CH2]OC(=O)CC + CC([NH])=O", "enthalpy_of_homolysis_kcal_per_mol": 98.9}
{"bond": "C-H", "radicals_formed": "CCC(=O)O[CH]NC(C)=O + hydrogen atom, [H]", "enthalpy_of_homolysis_kcal_per_mol": 99.2}
{"bond": "C-O", "radicals_formed": "CC[C]=O + CC(=O)NC[O]", "enthalpy_of_homolysis_kcal_per_mol": 101.0}
{"bond": "C-H", "radicals_formed": "[CH2]CC(=O)OCNC(C)=O + hydrogen atom, [H]", "enthalpy_of_homolysis_kcal_per_mol": 101.8}
{"bond": "N-H", "radicals_formed": "CCC(=O)OC[N]C(C)=O + hydrogen atom, [H]", "enthalpy_of_homolysis_kcal_per_mol": 110.4}

## CCC(=O)OCO

{"bond": "C-C", "radicals_formed": "methyl radical, [CH3] + [CH2]C(=O)OCO", "enthalpy_of_homolysis_kcal_per_mol": 86.6}
{"bond": "C-O", "radicals_formed": "CCC([O])=O + [CH2]O", "enthalpy_of_homolysis_kcal_per_mol": 93.1}
{"bond": "C-H", "radicals_formed": "C[CH]C(=O)OCO + hydrogen atom, [H]", "enthalpy_of_homolysis_kcal_per_mol": 93.4}
{"bond": "C-C", "radicals_formed": "ethyl radical, [CH2]C + O=[C]OCO", "enthalpy_of_homolysis_kcal_per_mol": 94.6}
{"bond": "C-H", "radicals_formed": "CCC(=O)O[CH]O + hydrogen atom, [H]", "enthalpy_of_homolysis_kcal_per_mol": 98.1}
{"bond": "C-O", "radicals_formed": "CC[C]=O + [O]CO", "enthalpy_of_homolysis_kcal_per_mol": 99.2}
{"bond": "C-O", "radicals_formed": "[CH2]OC(=O)CC + hydroxyl radical, [OH]", "enthalpy_of_homolysis_kcal_per_mol": 100.6}
{"bond": "C-H", "radicals_formed": "[CH2]CC(=O)OCO + hydrogen atom, [H]", "enthalpy_of_homolysis_kcal_per_mol": 101.9}
{"bond": "O-H", "radicals_formed": "CCC(=O)OC[O] + hydrogen atom, [H]", "enthalpy_of_homolysis_kcal_per_mol": 107.4}

## CCC(=O)OCOC

{"bond": "C-O", "radicals_formed": "CCC(=O)OC[O] + methyl radical, [CH3]", "enthalpy_of_homolysis_kcal_per_mol": 82.7}
{"bond": "C-C", "radicals_formed": "methyl radical, [CH3] + [CH2]C(=O)OCOC", "enthalpy_of_homolysis_kcal_per_mol": 87.1}
{"bond": "C-O", "radicals_formed": "[CH2]OC(=O)CC + methoxy radical, C[O]", "enthalpy_of_homolysis_kcal_per_mol": 88.8}
{"bond": "C-O", "radicals_formed": "CCC([O])=O + [CH2]OC", "enthalpy_of_homolysis_kcal_per_mol": 89.6}
{"bond": "C-C", "radicals_formed": "ethyl radical, [CH2]C + COCO[C]=O", "enthalpy_of_homolysis_kcal_per_mol": 92.4}
{"bond": "C-H", "radicals_formed": "C[CH]C(=O)OCOC + hydrogen atom, [H]", "enthalpy_of_homolysis_kcal_per_mol": 93.6}
{"bond": "C-O", "radicals_formed": "CC[C]=O + COC[O]", "enthalpy_of_homolysis_kcal_per_mol": 96.7}
{"bond": "C-H", "radicals_formed": "[CH2]OCOC(=O)CC + hydrogen atom, [H]", "enthalpy_of_homolysis_kcal_per_mol": 97.3}
{"bond": "C-H", "radicals_formed": "CCC(=O)O[CH]OC + hydrogen atom, [H]", "enthalpy_of_homolysis_kcal_per_mol": 98.2}
{"bond": "C-H", "radicals_formed": "[CH2]CC(=O)OCOC + hydrogen atom, [H]", "enthalpy_of_homolysis_kcal_per_mol": 101.8}

## CCC(=O)OCOC(C)=O

{"bond": "C-C", "radicals_formed": "methyl radical, [CH3] + [CH2]C(=O)OCOC(C)=O", "enthalpy_of_homolysis_kcal_per_mol": 86.7}
{"bond": "C-O", "radicals_formed": "[CH2]OC(=O)CC + CC([O])=O", "enthalpy_of_homolysis_kcal_per_mol": 89.6}
{"bond": "C-O", "radicals_formed": "CCC([O])=O + [CH2]OC(C)=O", "enthalpy_of_homolysis_kcal_per_mol": 90.0}
{"bond": "C-C", "radicals_formed": "ethyl radical, [CH2]C + CC(=O)OCO[C]=O", "enthalpy_of_homolysis_kcal_per_mol": 93.9}
{"bond": "C-H", "radicals_formed": "C[CH]C(=O)OCOC(C)=O + hydrogen atom, [H]", "enthalpy_of_homolysis_kcal_per_mol": 94.4}
{"bond": "C-C", "radicals_formed": "CCC(=O)OCO[C]=O + methyl radical, [CH3]", "enthalpy_of_homolysis_kcal_per_mol": 94.6}
{"bond": "C-O", "radicals_formed": "CCC(=O)OC[O] + acetyl radical, C[C]=O", "enthalpy_of_homolysis_kcal_per_mol": 96.4}
{"bond": "C-O", "radicals_formed": "CC[C]=O + CC(=O)OC[O]", "enthalpy_of_homolysis_kcal_per_mol": 96.6}
{"bond": "C-H", "radicals_formed": "[CH2]C(=O)OCOC(=O)CC + hydrogen atom, [H]", "enthalpy_of_homolysis_kcal_per_mol": 98.5}
{"bond": "C-H", "radicals_formed": "CCC(=O)O[CH]OC(C)=O + hydrogen atom, [H]", "enthalpy_of_homolysis_kcal_per_mol": 100.7}
{"bond": "C-H", "radicals_formed": "[CH2]CC(=O)OCOC(C)=O + hydrogen atom, [H]", "enthalpy_of_homolysis_kcal_per_mol": 101.9}